**Computed proton affinities (gas phase, 298.15 K, from a machine-learned potential, ±2 kJ/mol)**

CCNS(=O)(=O)c1cccc(OC(C)=O)c1

| ion formed | atom | proton affinity (kJ/mol) |
| --- | --- | --- |
| CCNS(=O)(=[OH+])c1cccc(OC(C)=O)c1 | O | 836.6 |
| CCNS(=O)(=O)c1cccc(OC(C)=[OH+])c1 | O | 821.5 |

COC(C)(O)C(=O)O

| ion formed | atom | proton affinity (kJ/mol) |
| --- | --- | --- |
| C[OH+]C(C)(O)C(=O)O | O | 813.4 |
| COC(C)(O)C(O)=[OH+] | O | 813.3 |
| COC(C)([OH2+])C(=O)O | O | 795.7 |
| COC(C)(O)C(=O)[OH2+] | O | 735.3 |

O=C(OCC(F)(F)F)C(O)Cl

| ion formed | atom | proton affinity (kJ/mol) |
| --- | --- | --- |
| OC(Cl)C(=[OH+])OCC(F)(F)F | O | 770.6 |
| O=C(OCC(F)(F)F)C([OH2+])Cl | O | 731.0 |
| O=C([OH+]CC(F)(F)F)C(O)Cl | O | 694.3 |

CC(=O)ON1CCC(C(F)(F)F)CC1

| ion formed | atom | proton affinity (kJ/mol) |
| --- | --- | --- |
| CC(=O)O[NH+]1CCC(C(F)(F)F)CC1 | N | 919.7 |
| CC(=O)[OH+]N1CCC(C(F)(F)F)CC1 | O | 757.6 |

CC(C)(C)c1ncc2nc(S(=O)(=O)c3cnccn3)nnc2n1

| ion formed | atom | proton affinity (kJ/mol) |
| --- | --- | --- |
| CC(C)(C)c1ncc2nc(S(=O)(=O)c3cnccn3)nnc2[nH+]1 | N | 883.9 |
| CC(C)(C)c1ncc2nc(S(=O)(=O)c3cnccn3)[nH+]nc2n1 | N | 881.6 |
| CC(C)(C)c1ncc2nc(S(=O)(=O)c3cncc[nH+]3)nnc2n1 | N | 873.5 |
| CC(C)(C)c1ncc2nc(S(=O)(=O)c3cnccn3)n[nH+]c2n1 | N | 866.8 |
| CC(C)(C)c1nc2nnc(S(=O)(=O)c3cnccn3)nc2c[nH+]1 | N | 865.0 |
| CC(C)(C)c1ncc2nc(S(=O)(=O)c3c[nH+]ccn3)nnc2n1 | N | 863.6 |
| CC(C)(C)c1ncc2[nH+]c(S(=O)(=O)c3cnccn3)nnc2n1 | N | 841.2 |
| CC(C)(C)c1ncc2nc(S(=O)(=[OH+])c3cnccn3)nnc2n1 | O | 825.2 |

CPc1ccccc1

| ion formed | atom | proton affinity (kJ/mol) |
| --- | --- | --- |
| C[PH2+]c1ccccc1 | P | 921.6 |

CC(=O)Nc1cc(OC(C)=O)ccn1

| ion formed | atom | proton affinity (kJ/mol) |
| --- | --- | --- |
| CC(=O)Nc1cc(OC(C)=O)cc[nH+]1 | N | 971.1 |
| CC(=O)Oc1ccnc(NC(C)=[OH+])c1 | O | 942.1 |
| CC(=O)Nc1cc(OC(C)=[OH+])ccn1 | O | 847.5 |

C=CCCC(C=C)c1ccc(OC)cc1

| ion formed | atom | proton affinity (kJ/mol) |
| --- | --- | --- |
| C=CCCC(C=C)c1ccc([OH+]C)cc1 | O | 796.1 |

COc1coc(Cl)n1

| ion formed | atom | proton affinity (kJ/mol) |
| --- | --- | --- |
| COc1coc(Cl)[nH+]1 | N | 873.7 |
| C[OH+]c1coc(Cl)n1 | O | 740.4 |

ClCC=COCc1ccc(Cl)cc1

| ion formed | atom | proton affinity (kJ/mol) |
| --- | --- | --- |
| ClCC=C[OH+]Cc1ccc(Cl)cc1 | O | 787.3 |